## Enthalpies of isomers, computed (gas phase, 298.15 K)

### C11H22O (±0.9 kJ/mol)

isomer: relative enthalpy (kJ/mol)
CC(C)(C)[C@@H]1CCCC[C@@H]1CO: 0
CC(C)(C)[C@@H]1CCCC[C@H]1CO: 1

### C7H17NS (±1.7 kJ/mol)

CCC[C@@H](S)CN(C)C: 0
CN(C)CCCCCS: 8
CSCCCCN(C)C: 13

### C11H20N8OSSi (±1.3 kJ/mol)

CN(C)[C@@H](N(C/C=N/O)c1cn[nH]n1)[Si](C)(C)c1ncsn1: 0
CN(C)[C@@H](N(C/C=N\O)c1cn[nH]n1)[Si](C)(C)c1ncsn1: 2

### C9H14N4O3 (±3 kJ/mol)

NNc1ncc2c(c1O)NCO[C@@H]2CCO: 0
CNCC(=O)CC(=O)c1nncn1CCO: 5

### C11H20O (±2 kJ/mol)

CC(=O)[C@@H]1CCC[C@H](C(C)C)C1: 0
CC(C)(C)[C@@H]1CCC[C@H](C=O)C1: 23
C=CC[C@H]1CC[C@H](COC)CC1: 120
CO[C@H]1CC[C@H](C2CCC2)CC1: 131
COC/C=C/[C@@H]1C[C@H]1C(C)(C)C: 211

### C10H10O (±0.9 kJ/mol)

C=C(O)/C=C/c1ccccc1: 0
C=C(O)/C=C\c1ccccc1: 17